A relaxed molecule: calculated positions (Å); atoms in the order of the SMILES, hydrogens last

atom	x (Å)	y (Å)	z (Å)
C1	-0.138	-3.629	-2.233
C2	0.259	-2.546	-1.553
C3	0.118	-2.401	-0.117
C4	0.514	-1.320	0.570
O5	1.119	-0.268	-0.038
C6	1.259	0.888	0.787
C7	-0.072	1.502	1.111
C8	-0.454	1.715	2.372
C9	-0.937	1.863	-0.063
N10	-0.252	2.847	-0.902
H11	-0.593	-4.472	-1.731
H12	-0.015	-3.694	-3.304
H13	0.715	-1.719	-2.081
H14	-0.330	-3.207	0.447
H15	0.380	-1.239	1.641
H16	1.857	1.578	0.199
H17	1.794	0.629	1.703
H18	-1.404	2.179	2.598
H19	0.176	1.434	3.205
H20	-1.092	0.968	-0.668
H21	-1.915	2.191	0.301
H22	-0.265	3.755	-0.457
H23	-0.722	2.944	-1.791

Bonds of each atom but hydrogen, with their lengths:
C1: C2 1.339, H11 1.082, H12 1.080
C2: C1 1.339, C3 1.450, H13 1.082
C3: C2 1.450, C4 1.341, H14 1.081
C4: C3 1.341, O5 1.357, H15 1.082
O5: C4 1.357, C6 1.427
C6: O5 1.427, C7 1.501, H16 1.086, H17 1.092
C7: C6 1.501, C8 1.335, C9 1.502
C8: C7 1.335, H18 1.081, H19 1.082
C9: C7 1.502, N10 1.463, H20 1.091, H21 1.094
N10: C9 1.463, H22 1.011, H23 1.010

Double bonds: C1=C2, C3=C4, C7=C8

SMILES: C=C/C=C\OCC(=C)CN